## Conformers of CO[C@@H]1CONC[C@@H]2C[C@@H](CN)[C@@]21F, calculated (gas phase, atoms numbered as in the SMILES, hydrogens last, from a machine-learned potential, ±0.4 kJ/mol)

conformer,shape,energy above the lowest (kJ/mol)
1,C1-O2-C3-C4 -59°; C9-C10-C11-N12 174°; C10-C11-N12-H30 170°,0.0
2,C1-O2-C3-C4 -59°; C9-C10-C11-N12 174°; C10-C11-N12-H30 -60°,0.9
3,C1-O2-C3-C4 -59°; C9-C10-C11-N12 -73°; C10-C11-N12-H30 57°,4.8
4,C1-O2-C3-C4 -133°; C9-C10-C11-N12 -178°; C10-C11-N12-H30 -48°; hydrogen bond N12-H···O2 2.22 Å,5.1
5,C1-O2-C3-C4 -144°; C9-C10-C11-N12 -72°; C10-C11-N12-H30 -59°,6.4